## Calculated enthalpies of isomers (isolated molecules, 298.15 K, ±0.013 eV)

### C11H13Cl2FN6O2S

isomer: ΔH relative to the lowest isomer listed (eV)
- C=C/C(=C(/Cl)O[C@](N)(SC(N)=O)[C@@]1(Cl)CC[C@@H]1F)n1cnnn1: 0.000
- C=C/C(=C(\Cl)O[C@](N)(SC(N)=O)[C@]1(Cl)CC[C@H]1F)n1cnnn1: 0.064
- C=C/C(=C(\Cl)O[C@](N)(SC(N)=O)[C@]1(Cl)CC[C@@H]1F)n1cnnn1: 0.079
- C=C/C(=C(/Cl)O[C@](N)(SC(N)=O)[C@]1(Cl)CC[C@H]1F)n1cnnn1: 0.160

### C10H13F3N4O3

- Cc1c([C@H]([C@@H]2C[C@@H]2NN)C(F)(F)F)noc1N(O)C=O: 0.000
- Cc1c([C@H]([C@H]2C[C@H]2NN)C(F)(F)F)noc1N(O)C=O: 0.014
- Cc1c([C@H]([C@H]2C[C@@H]2NN)C(F)(F)F)noc1N(O)C=O: 0.038
- Cc1c([C@H]([C@@H]2C[C@H]2NN)C(F)(F)F)noc1N(O)C=O: 0.041

### C15H13NO2

- COC(=O)/C=C/C=C/C=C/c1ccc(C#N)cc1: 0.000
- COC(=O)/C=C/C=C\C=C\c1ccc(C#N)cc1: 0.061
- COC(=O)/C=C/C=C/C=C\c1ccc(C#N)cc1: 0.112
- COC(=O)/C=C/C=C\C=C/c1ccc(C#N)cc1: 0.182

### C5H4N2O4

- N#C[C@H](O)/C=C/C(=O)[N+](=O)[O-]: 0.000
- N#C[C@H](O)/C=C\C(=O)[N+](=O)[O-]: 0.054